Computed deprotonation enthalpies (gas phase, 298.15 K, machine-learned potential, ±2 kJ/mol)

C=Cc1ccccc1C(=O)O

{"ion_formed": "C=Cc1ccccc1C(=O)[O-]", "atom": "O", "deprotonation_enthalpy_kj_per_mol": 1414.5}

N#CC1(O)CCCNC1

{"ion_formed": "N#CC1([O-])CCCNC1", "atom": "O", "deprotonation_enthalpy_kj_per_mol": 1482.0}
{"ion_formed": "N#CC1(O)CCC[N-]C1", "atom": "N", "deprotonation_enthalpy_kj_per_mol": 1536.4}